# Conformers, computed (isolated molecules, atoms numbered as in the SMILES, hydrogens last, machine-learned potential, ±0.1 kcal/mol)

## CC(=O)Oc1ccc2cc(C(C)(C)C)oc2c1

{"conformer": "1", "shape": "C1-C2-O4-C5 178°; C2-O4-C5-C6 -124°; C9-C10-C11-C12 120°", "energy_above_the_lowest_kcal_per_mol": 0.00}
{"conformer": "2", "shape": "C1-C2-O4-C5 -178°; C2-O4-C5-C6 72°; C9-C10-C11-C12 -119°", "energy_above_the_lowest_kcal_per_mol": 0.02}
{"conformer": "3", "shape": "C1-C2-O4-C5 -179°; C2-O4-C5-C6 -65°; C9-C10-C11-C12 -118°", "energy_above_the_lowest_kcal_per_mol": 0.03}

## CC(=O)OCC(=O)O[C@H](C)CS

{"conformer": "1", "shape": "C1-C2-O4-C5 176°; C2-O4-C5-C6 -65°; O4-C5-C6-O7 -23°; C5-C6-O8-C9 -177°; C6-O8-C9-C10 -166°", "energy_above_the_lowest_kcal_per_mol": 0.00}
{"conformer": "2", "shape": "C1-C2-O4-C5 -176°; C2-O4-C5-C6 76°; O4-C5-C6-O7 174°; C5-C6-O8-C9 -178°; C6-O8-C9-C10 -88°", "energy_above_the_lowest_kcal_per_mol": 0.30}
{"conformer": "3", "shape": "C1-C2-O4-C5 -175°; C2-O4-C5-C6 70°; O4-C5-C6-O7 10°; C5-C6-O8-C9 -180°; C6-O8-C9-C10 -82°", "energy_above_the_lowest_kcal_per_mol": 0.68}
{"conformer": "4", "shape": "C1-C2-O4-C5 -176°; C2-O4-C5-C6 71°; O4-C5-C6-O7 11°; C5-C6-O8-C9 -174°; C6-O8-C9-C10 -132°", "energy_above_the_lowest_kcal_per_mol": 1.34}
{"conformer": "5", "shape": "C1-C2-O4-C5 174°; C2-O4-C5-C6 -71°; O4-C5-C6-O7 -9°; C5-C6-O8-C9 180°; C6-O8-C9-C10 -83°", "energy_above_the_lowest_kcal_per_mol": 1.42}

## N[C@](O)(CCC(=O)O)c1cccs1

{"conformer": "1", "shape": "H14-N1-C2-O3 50°; N1-C2-O3-H16 -146°; N1-C2-C4-C5 65°; C2-C4-C5-C6 82°; C4-C5-C6-O7 0°; hydrogen bond O3-H···O7 1.98 Å", "energy_above_the_lowest_kcal_per_mol": 0.00}
{"conformer": "2", "shape": "H14-N1-C2-O3 174°; N1-C2-O3-H16 -65°; N1-C2-C4-C5 168°; C2-C4-C5-C6 -81°; C4-C5-C6-O7 -12°", "energy_above_the_lowest_kcal_per_mol": 0.40}
{"conformer": "3", "shape": "H14-N1-C2-O3 -68°; N1-C2-O3-H16 68°; N1-C2-C4-C5 60°; C2-C4-C5-C6 174°; C4-C5-C6-O7 0°", "energy_above_the_lowest_kcal_per_mol": 0.62}
{"conformer": "4", "shape": "H14-N1-C2-O3 84°; N1-C2-O3-H16 35°; N1-C2-C4-C5 176°; C2-C4-C5-C6 -180°; C4-C5-C6-O7 -2°", "energy_above_the_lowest_kcal_per_mol": 0.75}
{"conformer": "5", "shape": "H14-N1-C2-O3 154°; N1-C2-O3-H16 -31°; N1-C2-C4-C5 -88°; C2-C4-C5-C6 72°; C4-C5-C6-O7 3°; hydrogen bond N1-H···O7 2.01 Å", "energy_above_the_lowest_kcal_per_mol": 1.28}

## C1=CC(c2ccco2)C=CC1

{"conformer": "1", "shape": "C2-C3-C4-C5 117°", "energy_above_the_lowest_kcal_per_mol": 0.00}
{"conformer": "2", "shape": "C2-C3-C4-C5 62°", "energy_above_the_lowest_kcal_per_mol": 0.39}

## C=C[C@H]([SiH3])N/C=C\B(O)O

{"conformer": "1", "shape": "C1-C2-C3-Si4 115°; C2-C3-N5-C6 -75°; C3-N5-C6-C7 162°; C6-C7-B8-O9 -1°; C7-B8-O9-H21 -179°; hydrogen bond N5-H···O9 2.03 Å", "energy_above_the_lowest_kcal_per_mol": 0.00}
{"conformer": "2", "shape": "C1-C2-C3-Si4 -106°; C2-C3-N5-C6 -70°; C3-N5-C6-C7 161°; C6-C7-B8-O9 0°; C7-B8-O9-H21 -179°; hydrogen bond N5-H···O9 2.04 Å", "energy_above_the_lowest_kcal_per_mol": 1.45}
{"conformer": "3", "shape": "C1-C2-C3-Si4 -106°; C2-C3-N5-C6 -65°; C3-N5-C6-C7 171°; C6-C7-B8-O9 179°; C7-B8-O9-H21 -1°; hydrogen bond N5-H···O10 2.04 Å", "energy_above_the_lowest_kcal_per_mol": 1.51}
{"conformer": "4", "shape": "C1-C2-C3-Si4 -106°; C2-C3-N5-C6 -68°; C3-N5-C6-C7 161°; C6-C7-B8-O9 180°; C7-B8-O9-H21 179°; hydrogen bond N5-H···O10 2.06 Å", "energy_above_the_lowest_kcal_per_mol": 4.99}

## O=C(/C=C/c1ccncc1)CC(F)(F)F

{"conformer": "1", "shape": "O1-C2-C3-C4 1°; C3-C4-C5-C6 -8°; O1-C2-C11-C12 -114°; C2-C11-C12-F13 173°", "energy_above_the_lowest_kcal_per_mol": 0.00}
{"conformer": "2", "shape": "O1-C2-C3-C4 3°; C3-C4-C5-C6 179°; O1-C2-C11-C12 -114°; C2-C11-C12-F13 -68°", "energy_above_the_lowest_kcal_per_mol": 0.02}
{"conformer": "3", "shape": "O1-C2-C3-C4 -180°; C3-C4-C5-C6 177°; O1-C2-C11-C12 -94°; C2-C11-C12-F13 54°", "energy_above_the_lowest_kcal_per_mol": 0.32}
{"conformer": "4", "shape": "O1-C2-C3-C4 -180°; C3-C4-C5-C6 175°; O1-C2-C11-C12 -1°; C2-C11-C12-F13 62°", "energy_above_the_lowest_kcal_per_mol": 0.74}